Relaxed molecules, calculated positions (Å). Atoms in the order of the SMILES, hydrogens last

# CC(=O)CC(CO)CO

Angles: C1–C2–O3 121°, C1–C2–C4 117°, O3–C2–C4 121°, C2–C4–C5 117°, C4–C5–C6 111°, C4–C5–C8 115°, C6–C5–C8 111°, C5–C6–O7 112°, C5–C8–O9 114°

atom x y z
C1 -1.087 2.211 0.930
C2 -0.147 1.490 0.011
O3 -0.131 1.714 -1.185
C4 0.846 0.533 0.648
C5 0.780 -0.933 0.193
C6 -0.550 -1.571 0.574
O7 -1.658 -0.865 0.044
C8 1.111 -1.166 -1.281
O9 0.067 -0.813 -2.177
H10 -1.738 2.867 0.362
H11 -0.515 2.788 1.658
H12 -1.678 1.476 1.476
H13 0.728 0.567 1.732
H14 1.836 0.930 0.413
H15 1.559 -1.458 0.755
H16 -0.561 -2.615 0.245
H17 -0.675 -1.562 1.658
H18 -1.531 -0.867 -0.913
H19 1.281 -2.234 -1.429
H20 2.034 -0.642 -1.543
H21 0.029 0.153 -2.176

# C[S@@](=O)[C@H]1COC(=O)[C@H]1c1ccc(Cl)cc1

Angles: C1–S2–O3 106°, C1–S2–C4 100°, O3–S2–C4 104°, S2–C4–C5 111°, S2–C4–C9 116°, C5–C4–C9 103°, C4–C5–O6 106°, C5–O6–C7 111°, O6–C7–O8 122°, O6–C7–C9 110°, O8–C7–C9 128°, C4–C9–C7 103°, C4–C9–C10 117°, C7–C9–C10 118°, C9–C10–C11 124°, C9–C10–C16 118°, C11–C10–C16 119°, C10–C11–C12 121°, C11–C12–C13 120°, C12–C13–Cl14 120°, C12–C13–C15 121°, Cl14–C13–C15 119°, C13–C15–C16 119°, C10–C16–C15 121°

atom x y z
C1 0.346 1.710 -1.676
S2 -0.499 2.105 -0.139
O3 -1.377 3.263 -0.438
C4 -1.663 0.689 -0.047
C5 -2.585 0.651 -1.254
O6 -2.006 -0.305 -2.157
C7 -1.112 -1.097 -1.525
O8 -0.528 -1.974 -2.093
C9 -1.038 -0.708 -0.053
C10 0.291 -0.856 0.654
C11 1.437 -1.363 0.046
C12 2.631 -1.459 0.754
C13 2.676 -1.050 2.078
Cl14 4.160 -1.167 2.959
C15 1.545 -0.551 2.709
C16 0.361 -0.460 1.992
H17 0.998 2.560 -1.860
H18 -0.374 1.612 -2.485
H19 0.944 0.808 -1.558
H20 -2.213 0.911 0.867
H21 -3.585 0.311 -0.986
H22 -2.653 1.613 -1.757
H23 -1.754 -1.380 0.437
H24 1.399 -1.704 -0.978
H25 3.519 -1.852 0.282
H26 1.594 -0.237 3.741
H27 -0.519 -0.067 2.485

# N#Cc1ccc(-c2cc(C(N)=O)n[nH]2)cc1

Angles: N1–C2–C3 180°, C2–C3–C4 120°, C2–C3–C16 120°, C4–C3–C16 120°, C3–C4–C5 120°, C4–C5–C6 121°, C5–C6–C7 120°, C5–C6–C15 119°, C7–C6–C15 121°, C6–C7–C8 132°, C6–C7–N14 123°, C8–C7–N14 106°, C7–C8–C9 105°, C8–C9–C10 126°, C8–C9–N13 112°, C10–C9–N13 122°, C9–C10–N11 115°, C9–C10–O12 121°, N11–C10–O12 124°, C9–N13–N14 104°, C7–N14–N13 113°, C6–C15–C16 121°, C3–C16–C15 120°

atom x y z
N1 -1.468 0.442 6.128
C2 -1.218 0.368 4.999
C3 -0.912 0.277 3.602
C4 0.418 0.266 3.176
C5 0.709 0.186 1.826
C6 -0.318 0.107 0.880
C7 0.011 0.025 -0.540
C8 1.104 -0.501 -1.197
C9 0.837 -0.287 -2.561
C10 1.702 -0.680 -3.701
N11 1.208 -0.362 -4.919
O12 2.765 -1.245 -3.521
N13 -0.328 0.331 -2.747
N14 -0.814 0.500 -1.513
C15 -1.646 0.104 1.317
C16 -1.946 0.194 2.667
H17 1.212 0.332 3.906
H18 1.736 0.202 1.492
H19 1.960 -0.997 -0.779
H20 1.749 -0.586 -5.731
H21 0.334 0.123 -4.999
H22 -1.668 1.011 -1.391
H23 -2.452 0.003 0.603
H24 -2.972 0.190 3.004